Geometry (calculated, gas phase, Å, at the energy minimum)

C=C[C@@H](C[C@@H](C=C)C(=C)C)[Si](C)(C)C, C13H24Si:

Rotational constants (GHz): 0.851, 0.339, 0.330

38
C13H24Si
H -0.35 4.35 -0.07
C 1.87 -2.52 0.86
H 1.91 -2.78 -0.20
C -1.80 -0.14 0.63
H 2.19 -3.40 1.42
C -2.90 -0.42 -0.08
H 2.61 -1.74 1.04
H -1.08 -3.74 0.09
H -0.22 1.85 -4.12
C 1.14 2.91 -0.42
C 0.26 1.72 -0.67
C 0.57 0.61 0.34
H 0.86 -0.65 3.33
C 1.22 0.35 -2.54
H 1.60 0.27 0.20
Si 0.15 -2.00 1.37
H -0.25 3.18 -2.95
H 2.21 2.72 -0.50
C -1.02 -3.44 1.14
H 0.45 -2.29 3.81
H 0.53 1.05 1.34
C 0.16 -1.47 3.16
H 1.81 -0.24 -1.86
H -2.03 -3.18 1.47
H -0.78 2.04 -0.52
C -0.41 -0.57 0.27
H -0.69 -4.31 1.72
H 1.39 4.96 0.03
H -1.90 0.42 1.55
C 0.39 1.31 -2.12
H -2.84 -0.97 -1.01
H -0.42 -0.96 -0.75
H -0.83 -1.13 3.48
C 0.71 4.14 -0.14
C -0.43 2.11 -3.08
H -1.50 1.95 -2.89
H 1.31 0.12 -3.60
H -3.87 -0.10 0.26

C=C[C@H](C[C@@H](C=C)[Si](C)(C)C)C(C)C, C13H26Si:

Rotational constants (GHz): 0.863, 0.334, 0.298

40
C13H26Si
H -1.40 0.06 -3.87
H 0.70 -0.13 -2.67
H 1.98 3.71 1.30
C -1.79 0.11 1.14
C -1.15 3.32 2.02
H 1.23 2.05 3.84
H 2.77 -1.52 -0.85
H 1.60 0.56 2.98
H 0.02 0.78 3.73
C 1.56 2.90 0.70
H -0.76 -3.87 -1.68
H 0.20 -3.24 -3.02
H 1.38 0.12 -0.22
H 0.85 -4.52 -1.99
C -0.58 0.72 0.50
H -1.03 -1.68 -0.66
C 0.87 -2.56 -1.07
H 0.92 -2.99 -0.06
H 2.90 -3.14 -1.52
H -0.90 1.24 -0.42
H -1.59 -0.57 1.96
H 0.71 -0.93 1.02
C -0.04 -1.32 -0.96
H -2.26 -0.92 -2.55
H -1.57 3.76 1.11
C 0.45 -0.35 0.12
H 2.30 -1.82 -2.52
C 0.81 1.29 3.19
H -0.74 4.12 2.63
H -1.98 2.86 2.57
C -1.34 -0.48 -2.93
H 2.38 2.21 0.47
C 0.25 -3.61 -1.99
C -3.05 0.36 0.80
C 2.29 -2.24 -1.51
H -3.88 -0.09 1.33
C -0.20 -0.60 -2.27
Si 0.16 2.06 1.61
H 1.22 3.33 -0.24
H -3.29 1.03 -0.02

C=C[C@@H](C[C@@H](C=C)C(C)C)[Si](C)(C)C, C13H26Si:

Rotational constants (GHz): 0.851, 0.331, 0.316

40
C13H26Si
H 2.64 3.17 1.28
C 0.05 2.45 1.76
C -3.15 -1.63 -0.77
C 0.38 0.02 -2.97
H -1.53 0.67 0.57
H -1.53 -2.29 1.97
H -0.33 -0.19 1.51
H -1.72 -3.87 1.21
H 2.31 0.94 2.57
H 0.19 -3.65 -1.70
H 1.88 -0.52 1.68
C -0.25 -0.60 -0.61
H -3.30 -1.18 -1.75
C 0.39 1.61 0.56
C 1.90 1.30 0.47
C -0.85 -3.34 -1.84
H -0.67 4.15 0.75
H 0.16 0.52 -3.90
C -1.16 -2.93 1.16
H -0.11 -3.15 1.37
C 2.72 2.58 0.37
H -0.92 -2.88 -2.83
C -0.47 3.67 1.70
H 3.77 2.35 0.19
H 3.47 0.21 1.48
H 1.30 -0.56 -2.92
H 0.14 2.19 -0.33
H -3.48 -0.92 -0.01
H -1.48 -4.23 -1.83
H -0.72 4.23 2.60
H -1.35 0.68 -2.02
C 2.41 0.43 1.61
H 0.78 -0.99 -0.57
H -3.80 -2.51 -0.70
C -0.48 0.35 0.57
H 2.36 3.21 -0.46
C -0.44 0.09 -1.92
H 2.04 0.74 -0.46
H 0.23 2.00 2.73
Si -1.37 -2.13 -0.52

C=C[C@H](C[C@@H](C=C)[Si](C)(C)C)C(F)(F)F, C11H19F3Si:

Rotational constants (GHz): 0.779, 0.295, 0.266

34
C11H19F3Si
C -0.32 -0.20 0.06
C -1.66 0.29 -0.40
H -1.71 0.65 -1.43
H 0.13 -2.80 -2.98
C 0.71 2.05 1.90
H 1.84 -2.44 0.93
C 0.58 2.16 0.41
C -2.77 0.31 0.34
H 1.76 0.41 0.02
H -3.71 0.64 -0.08
C -0.07 -1.82 -2.54
H -1.06 -1.50 -2.88
C 1.73 -2.47 -0.16
C -0.30 2.24 2.74
H 2.52 -1.85 -0.59
C -1.25 -3.10 -0.03
F 2.83 2.82 0.10
F 1.39 4.38 0.43
C 1.56 3.18 -0.13
H -1.20 -3.19 1.06
H 0.67 -1.13 -2.95
H -1.28 2.51 2.38
H -0.36 -0.34 1.14
H 1.69 1.77 2.28
F 1.42 3.34 -1.45
H 1.91 -3.50 -0.48
H -1.10 -4.10 -0.45
Si 0.03 -1.91 -0.68
H -2.26 -2.77 -0.29
H -0.41 2.54 0.17
H -2.76 -0.03 1.36
H 0.83 0.96 -1.36
C 0.79 0.80 -0.28
H -0.17 2.12 3.81